Conformers (calculated, gas phase, atoms numbered as in the SMILES, hydrogens last, machine-learned potential, ±0.1 kcal/mol)

CC(C)[C@@H]1C[C@@H](C(C)(C)C)OC1=O:

conformer,shape,ΔE (kcal/mol)
1,C1-C2-C4-C5 -71°; C5-C6-C7-C8 -178°,0.00
2,C1-C2-C4-C5 -174°; C5-C6-C7-C8 -60°,0.46

CC(C)[C@@H]1C[C@H](C(C)(C)C)OC1=O:

conformer,shape,ΔE (kcal/mol)
1,C1-C2-C4-C5 59°; C5-C6-C7-C8 59°,0.00
2,C1-C2-C4-C5 -172°; C5-C6-C7-C8 60°,0.57

O=C(O)[C@@H](N[C@H]1CO1)c1ccncc1:

conformer,shape,ΔE (kcal/mol)
1,O1-C2-O3-H15 -2°; O1-C2-C4-N5 -27°; C2-C4-N5-C6 171°; C4-N5-C6-C7 -158°; C2-C4-C9-C10 112°,0.00
2,O1-C2-O3-H15 -2°; O1-C2-C4-N5 -14°; C2-C4-N5-C6 -68°; C4-N5-C6-C7 -139°; C2-C4-C9-C10 -72°,0.11
3,O1-C2-O3-H15 176°; O1-C2-C4-N5 152°; C2-C4-N5-C6 82°; C4-N5-C6-C7 -142°; C2-C4-C9-C10 165°; hydrogen bond O3-H···O8 1.74 Å,0.80
4,O1-C2-O3-H15 -1°; O1-C2-C4-N5 -23°; C2-C4-N5-C6 -64°; C4-N5-C6-C7 -143°; C2-C4-C9-C10 138°,1.30
5,O1-C2-O3-H15 0°; O1-C2-C4-N5 19°; C2-C4-N5-C6 88°; C4-N5-C6-C7 -132°; C2-C4-C9-C10 140°,1.82

O=CCS(=O)(=O)c1cnccc1B(O)O:

conformer,shape,ΔE (kcal/mol)
1,O1-C2-C3-S4 -118°; C2-C3-S4-O5 178°; C3-S4-C7-C8 -112°; C11-C12-B13-O14 21°; C12-B13-O14-H22 -178°; hydrogen bond O15-H···O5 1.77 Å,0.00
2,O1-C2-C3-S4 114°; C2-C3-S4-O5 48°; C3-S4-C7-C8 97°; C11-C12-B13-O14 67°; C12-B13-O14-H22 12°,2.49
3,O1-C2-C3-S4 105°; C2-C3-S4-O5 -174°; C3-S4-C7-C8 120°; C11-C12-B13-O14 141°; C12-B13-O14-H22 4°; hydrogen bond O14-H···O5 1.89 Å,3.40
4,O1-C2-C3-S4 118°; C2-C3-S4-O5 179°; C3-S4-C7-C8 96°; C11-C12-B13-O14 62°; C12-B13-O14-H22 -179°,5.20

CC[C@@H]1C[C@@H](F)CCC1=O:

conformer,shape,ΔE (kcal/mol)
1,C1-C2-C3-C4 -165°,0.00
2,C1-C2-C3-C4 55°,0.76
3,C1-C2-C3-C4 -174°,2.17
4,C1-C2-C3-C4 57°,3.81
5,C1-C2-C3-C4 -69°,3.88

CC[C@@H]1C[C@H](F)CCC1=O:

conformer,shape,ΔE (kcal/mol)
1,C1-C2-C3-C4 -165°,0.00
2,C1-C2-C3-C4 55°,0.59
3,C1-C2-C3-C4 -175°,0.75
4,C1-C2-C3-C4 57°,2.81
5,C1-C2-C3-C4 -69°,3.00